Computed conformers (isolated molecules, atoms numbered as in the SMILES, hydrogens last, ±0.4 kJ/mol)

CO/C=N/CC(F)F

conformer	shape	ΔE (kJ/mol)
1	C1-O2-C3-N4 0°; C3-N4-C5-C6 116°; N4-C5-C6-F7 174°	0.0
2	C1-O2-C3-N4 2°; C3-N4-C5-C6 111°; N4-C5-C6-F7 58°	7.5
3	C1-O2-C3-N4 0°; C3-N4-C5-C6 180°; N4-C5-C6-F7 -59°	15.6
4	C1-O2-C3-N4 -178°; C3-N4-C5-C6 -114°; N4-C5-C6-F7 70°	22.4
5	C1-O2-C3-N4 -178°; C3-N4-C5-C6 116°; N4-C5-C6-F7 -69°	22.5

CO/C=N\CC(F)F

conformer	shape	ΔE (kJ/mol)
1	C1-O2-C3-N4 177°; C3-N4-C5-C6 -163°; N4-C5-C6-F7 70°	0.0
2	C1-O2-C3-N4 -174°; C3-N4-C5-C6 146°; N4-C5-C6-F7 -71°	0.3
3	C1-O2-C3-N4 -179°; C3-N4-C5-C6 -83°; N4-C5-C6-F7 -66°	6.1
4	C1-O2-C3-N4 -180°; C3-N4-C5-C6 180°; N4-C5-C6-F7 -59°	8.2

CC/C=C\[C@H](C=O)CC

conformer	shape	ΔE (kJ/mol)
1	C1-C2-C3-C4 111°; C3-C4-C5-C6 -114°; C4-C5-C6-O7 -119°; C4-C5-C8-C9 -67°	0.0
2	C1-C2-C3-C4 120°; C3-C4-C5-C6 -110°; C4-C5-C6-O7 -120°; C4-C5-C8-C9 -66°	0.1
3	C1-C2-C3-C4 115°; C3-C4-C5-C6 -99°; C4-C5-C6-O7 -111°; C4-C5-C8-C9 -171°	0.7
4	C1-C2-C3-C4 -108°; C3-C4-C5-C6 -108°; C4-C5-C6-O7 126°; C4-C5-C8-C9 -64°	1.8
5	C1-C2-C3-C4 -118°; C3-C4-C5-C6 -113°; C4-C5-C6-O7 122°; C4-C5-C8-C9 -178°	2.5

OCC/C=C/[C@H]1C[C@@H]1O

conformer	shape	ΔE (kJ/mol)
1	H10-O1-C2-C3 47°; O1-C2-C3-C4 -64°; C2-C3-C4-C5 107°; C4-C5-C6-C7 19°; C7-C8-O9-H21 75°	0.0
2	H10-O1-C2-C3 -47°; O1-C2-C3-C4 63°; C2-C3-C4-C5 -107°; C4-C5-C6-C7 -98°; C7-C8-O9-H21 76°	2.6
3	H10-O1-C2-C3 -52°; O1-C2-C3-C4 66°; C2-C3-C4-C5 14°; C4-C5-C6-C7 19°; C7-C8-O9-H21 75°	5.9
4	H10-O1-C2-C3 62°; O1-C2-C3-C4 -179°; C2-C3-C4-C5 -116°; C4-C5-C6-C7 20°; C7-C8-O9-H21 75°	6.3
5	H10-O1-C2-C3 177°; O1-C2-C3-C4 -64°; C2-C3-C4-C5 -119°; C4-C5-C6-C7 -94°; C7-C8-O9-H21 -147°	7.5